**Calculated isomers (gas phase, 298.15 K, machine-learned potential, ±0.01 eV)**

C5H5BrO2:

isomer: ΔH relative to the lowest isomer listed (eV)
- C=C/C=C(/O)C(=O)Br: 0.167
- C=C/C=C(\O)C(=O)Br: 0.000

C13H19FO2:

- C#C[C@@H]1[C@@H](F)[C@H](O)[C@@H]2CCC[C@H](CCO)[C@@H]12: 0.004
- C#C[C@@H]1[C@@H](F)[C@@H](O)[C@H]2CCC[C@@H](CCO)[C@@H]12: 0.026
- C#C[C@@H]1[C@H](F)[C@@H](O)[C@H]2CCC[C@@H](CCO)[C@@H]12: 0.101
- C#C[C@@H]1[C@@H](F)[C@H](O)[C@H]2CCC[C@@H](CCO)[C@H]12: 0.000